# Enthalpies of homolysis, calculated (isolated molecules, 298.15 K, from a machine-learned potential, ±0.6 kcal/mol)

## C#Cc1cccc2ccc(C(C)=O)cc12

bond: radicals formed; enthalpy of homolysis (kcal/mol)
- C-C: C#Cc1cccc2ccc([C]=O)cc12 + [CH3]; 85.4
- C-H: C#Cc1cccc2ccc(C([CH2])=O)cc12 + [H]; 96.7
- C-C: C#Cc1cccc2cc[c]cc12 + C[C]=O; 98.6
- C-H: C#Cc1cccc2ccc(C(C)=O)[c]c12 + [H]; 112.8
- C-H: C#Cc1c[c]cc2ccc(C(C)=O)cc12 + [H]; 113.1
- C-H: C#Cc1cccc2[c]cc(C(C)=O)cc12 + [H]; 113.1
- C-H: C#Cc1cccc2c[c]c(C(C)=O)cc12 + [H]; 113.2
- C-H: C#Cc1cc[c]c2ccc(C(C)=O)cc12 + [H]; 113.5
- C-H: C#Cc1[c]ccc2ccc(C(C)=O)cc12 + [H]; 114.1
- C-H: [C]#Cc1cccc2ccc(C(C)=O)cc12 + [H]; 129.3
- C-C: [C]#C + CC(=O)c1ccc2ccc[c]c2c1; 140.8

## C#Cc1cccc2ccc(C(F)(F)F)cc12

- C-C: C#Cc1cccc2cc[c]cc12 + F[C](F)F; 110.7
- C-H: C#Cc1c[c]cc2ccc(C(F)(F)F)cc12 + [H]; 113.2
- C-H: C#Cc1cc[c]c2ccc(C(F)(F)F)cc12 + [H]; 113.6
- C-H: C#Cc1cccc2[c]cc(C(F)(F)F)cc12 + [H]; 113.7
- C-H: C#Cc1[c]ccc2ccc(C(F)(F)F)cc12 + [H]; 114.2
- C-H: C#Cc1cccc2c[c]c(C(F)(F)F)cc12 + [H]; 114.4
- C-H: C#Cc1cccc2ccc(C(F)(F)F)[c]c12 + [H]; 115.3
- C-F: C#Cc1cccc2ccc([C](F)F)cc12 + [F]; 118.0
- C-H: [C]#Cc1cccc2ccc(C(F)(F)F)cc12 + [H]; 130.3
- C-C: [C]#C + FC(F)(F)c1ccc2ccc[c]c2c1; 140.6